Relaxed molecules, calculated positions (Å). Atoms in the order of the SMILES, hydrogens last

Cc1ccc(/C=C/c2cccc([C@H]3CO3)c2)cc1

atom x y z
C1 -1.361 5.953 1.552
C2 -1.026 4.535 1.185
C3 -0.855 4.157 -0.144
C4 -0.517 2.851 -0.477
C5 -0.351 1.872 0.506
C6 -0.027 0.505 0.099
C7 -0.076 -0.583 0.885
C8 0.241 -1.954 0.482
C9 0.018 -2.990 1.397
C10 0.307 -4.308 1.069
C11 0.824 -4.615 -0.182
C12 1.047 -3.597 -1.110
C13 1.577 -3.938 -2.455
C14 0.907 -3.487 -3.680
O15 2.114 -2.869 -3.233
C16 0.763 -2.279 -0.775
C17 -0.514 2.257 1.843
C18 -0.848 3.561 2.171
H19 -1.924 6.440 0.758
H20 -0.455 6.536 1.723
H21 -1.954 5.993 2.465
H22 -0.989 4.891 -0.929
H23 -0.390 2.579 -1.516
H24 0.251 0.392 -0.944
H25 -0.393 -0.474 1.916
H26 -0.379 -2.751 2.374
H27 0.135 -5.094 1.790
H28 1.062 -5.639 -0.439
H29 2.152 -4.857 -2.509
H30 0.020 -2.874 -3.581
H31 0.998 -4.069 -4.587
H32 0.982 -1.508 -1.502
H33 -0.371 1.535 2.635
H34 -0.970 3.833 3.212

Bonds of each atom but hydrogen, with their lengths:
C1: C2 1.503, H19 1.088, H20 1.091, H21 1.089
C2: C1 1.503, C3 1.392, C18 1.397
C3: C2 1.392, C4 1.390, H22 1.083
C4: C3 1.390, C5 1.397, H23 1.081
C5: C4 1.397, C6 1.463, C17 1.401
C6: C5 1.463, C7 1.343, H24 1.085
C7: C6 1.343, C8 1.464, H25 1.084
C8: C7 1.464, C9 1.400, C16 1.399
C9: C8 1.400, C10 1.389, H26 1.081
C10: C9 1.389, C11 1.388, H27 1.080
C11: C10 1.388, C12 1.395, H28 1.082
C12: C11 1.395, C13 1.485, C16 1.389
C13: C12 1.485, C14 1.467, O15 1.427, H29 1.085
C14: C13 1.467, O15 1.428, H30 1.083, H31 1.082
O15: C13 1.427, C14 1.428
C16: C8 1.399, C12 1.389, H32 1.082
C17: C5 1.401, C18 1.385, H33 1.081
C18: C2 1.397, C17 1.385, H34 1.083

Double bond: C6=C7
Aromatic bonds: C2:C3, C2:C18, C3:C4, C4:C5, C5:C17, C8:C9, C8:C16, C9:C10, C10:C11, C11:C12, C12:C16, C17:C18

Angles: C1–C2–C3 121°, C1–C2–C18 121°, C3–C2–C18 118°, C2–C3–C4 121°, C3–C4–C5 121°, C4–C5–C6 119°, C4–C5–C17 118°, C6–C5–C17 123°, C5–C6–C7 126°, C6–C7–C8 126°, C7–C8–C9 119°, C7–C8–C16 123°, C9–C8–C16 118°, C8–C9–C10 121°, C9–C10–C11 120°, C10–C11–C12 120°, C11–C12–C13 119°, C11–C12–C16 120°, C13–C12–C16 121°, C12–C13–C14 121°, C12–C13–O15 117°, C14–C13–O15 59°, C13–C14–O15 59°, C13–O15–C14 62°, C8–C16–C12 121°, C5–C17–C18 121°, C2–C18–C17 121°

C=C(/C=C\C(F)(F)F)OC

atom x y z
C1 -1.298 0.747 1.653
C2 -0.543 0.201 0.684
C3 -0.479 -1.249 0.529
C4 0.196 -1.993 -0.356
C5 1.101 -1.549 -1.468
F6 2.173 -0.875 -1.045
F7 0.488 -0.802 -2.388
F8 1.562 -2.640 -2.105
O9 0.203 0.879 -0.209
C10 0.194 2.290 -0.102
H11 -1.853 0.097 2.310
H12 -1.377 1.810 1.807
H13 -1.076 -1.789 1.252
H14 0.108 -3.068 -0.296
H15 0.848 2.653 -0.887
H16 0.572 2.606 0.871
H17 -0.814 2.682 -0.246

Bonds of each atom but hydrogen, with their lengths:
C1: C2 1.344, H11 1.078, H12 1.077
C2: C1 1.344, C3 1.460, O9 1.347
C3: C2 1.460, C4 1.339, H13 1.082
C4: C3 1.339, C5 1.501, H14 1.080
C5: C4 1.501, F6 1.335, F7 1.334, F8 1.345
F6: C5 1.335
F7: C5 1.334
F8: C5 1.345
O9: C2 1.347, C10 1.415
C10: O9 1.415, H15 1.084, H16 1.091, H17 1.091

Double bonds: C1=C2, C3=C4

Angles: C1–C2–C3 120°, C1–C2–O9 126°, C3–C2–O9 114°, C2–C3–C4 130°, C3–C4–C5 129°, C4–C5–F6 114°, C4–C5–F7 114°, C4–C5–F8 109°, F6–C5–F7 108°, F6–C5–F8 107°, F7–C5–F8 107°, C2–O9–C10 117°